**Computed bond dissociation enthalpies of CN(C)c1ccc2nc(N)[nH]c2c1 (gas phase, 298.15 K, from a machine-learned potential, ±2 kJ/mol)**

| bond | radicals formed | bond dissociation enthalpy (kJ/mol) |
| --- | --- | --- |
| C-N | [CH3] + C[N]c1ccc2nc(N)[nH]c2c1 | 276 |
| C-N | C[N]C + Nc1nc2cc[c]cc2[nH]1 | 389 |
| C-N | CN(C)c1ccc2n[c][nH]c2c1 + [NH2] | 463 |
| C-H | [CH2]N(C)c1ccc2nc(N)[nH]c2c1 + [H] | 374 |
| C-H | CN(C)c1[c]cc2nc(N)[nH]c2c1 + [H] | 466 |
| C-H | CN(C)c1c[c]c2nc(N)[nH]c2c1 + [H] | 477 |
| N-H | CN(C)c1ccc2nc([NH])[nH]c2c1 + [H] | 345 |
| N-H | CN(C)c1ccc2c(c1)[N]C(N)=N2 + [H] | 336 |
| C-H | CN(C)c1[c]c2[nH]c(N)nc2cc1 + [H] | 470 |